## Interaction energies of FC/C=C/Cl and hydrogen bromide (Br), F···Br, calculated (isolated molecules, molecules kept rigid in the shapes that they have in contact, zero with the same shapes far apart, ±0.004 eV)

distance (Å)  interaction energy (eV)
3.00          -0.044
3.20          -0.124
3.40          -0.141
3.60          -0.132
3.80          -0.113
4.10          -0.084
4.40          -0.061
4.90          -0.035
5.40          -0.021
6.40          -0.008
7.40          -0.004
9.40          -0.001